**Molecules in contact (computed, isolated molecules, best geometry found, against the relaxed molecules far apart, from a machine-learned potential, ±0.1 kcal/mol)**

pair: energy gained on contact (kcal/mol)
N (ammonia) with N#N (nitrogen): 0.7
C[SiH2]OC(C)=O with Cl (hydrogen chloride): 5.9
C=NCOC with CC(N)=O (acetamide): 8.1